Conformers, computed (isolated molecules, atoms numbered as in the SMILES, hydrogens last, from a machine-learned potential, ±0.4 kJ/mol)

N#Cc1cccc(NC(=O)CF)c1

conformer,shape,energy above the lowest (kJ/mol)
1,C6-C7-N8-C9 0°; C7-N8-C9-O10 0°; N8-C9-C11-F12 1°,0.0
2,C6-C7-N8-C9 -180°; C7-N8-C9-O10 0°; N8-C9-C11-F12 0°,0.8
3,C6-C7-N8-C9 0°; C7-N8-C9-O10 0°; N8-C9-C11-F12 -179°,23.9
4,C6-C7-N8-C9 180°; C7-N8-C9-O10 0°; N8-C9-C11-F12 179°,25.7

C#CCC(=N)OCc1ccc([N+](=O)[O-])cc1

conformer,shape,energy above the lowest (kJ/mol)
1,C2-C3-C4-N5 -2°; C3-C4-O6-C7 177°; C4-O6-C7-C8 -82°; O6-C7-C8-C9 -72°; C10-C11-N12-O13 180°,0.0
2,C2-C3-C4-N5 -2°; C3-C4-O6-C7 176°; C4-O6-C7-C8 -80°; O6-C7-C8-C9 -70°; C10-C11-N12-O13 -1°,0.0
3,C2-C3-C4-N5 -1°; C3-C4-O6-C7 179°; C4-O6-C7-C8 178°; O6-C7-C8-C9 148°; C10-C11-N12-O13 -1°,1.9
4,C2-C3-C4-N5 -2°; C3-C4-O6-C7 180°; C4-O6-C7-C8 180°; O6-C7-C8-C9 -83°; C10-C11-N12-O13 179°,2.6